One bond to hydrogen stretched or pressed, computed positions (Å) and forces (eV/Å, ±0.009). Atoms in the order of the SMILES, hydrogens last

molecule	bond	relaxed length (Å)	length (Å)	force on H, away from its neighbour (eV/Å)	energy above the relaxed shape (eV)
CS(=O)(=O)[C@H](F)c1ccccc1	C1–H15	1.086	1.303	-4.103	0.544
OC/N=C/C=C\C1CC1	C4–H13	1.089	1.416	-4.428	0.985
C[Si](C)(C)/C=C/C=C/C=C/C1CC1	C4–H21	1.090	1.003	3.696	0.148

CS(=O)(=O)[C@H](F)c1ccccc1

21
positions, forces
C -2.055 -0.963 -1.171 2.259 -1.865 2.101
S -2.233 0.667 -0.524 0.135 -0.084 0.150
O -3.095 1.411 -1.389 -0.004 -0.046 -0.037
O -2.501 0.593 0.881 -0.019 0.035 0.008
C -0.566 1.372 -0.684 -0.019 0.010 -0.001
F -0.291 1.463 -2.025 0.003 -0.005 -0.016
C 0.482 0.582 0.036 0.025 0.002 0.012
C 0.562 0.649 1.426 -0.001 0.014 -0.009
C 1.519 -0.097 2.102 -0.007 -0.009 -0.001
C 2.399 -0.910 1.394 0.009 -0.005 0.008
C 2.320 -0.975 0.008 0.008 -0.002 -0.014
C 1.362 -0.231 -0.674 0.008 0.008 0.010
H -1.707 -0.894 -2.197 0.132 -0.084 0.038
H -3.051 -1.397 -1.136 0.077 -0.105 0.103
H -1.229 -1.636 -0.421 -2.596 2.126 -2.362
H -0.684 2.378 -0.276 0.003 0.004 0.007
H -0.131 1.271 1.975 -0.003 0.003 0.004
H 1.579 -0.042 3.179 -0.002 -0.001 0.002
H 3.146 -1.486 1.921 -0.005 -0.001 -0.004
H 3.005 -1.600 -0.547 -0.003 0.003 0.006
H 1.307 -0.270 -1.751 -0.001 0.001 -0.004

OC/N=C/C=C\C1CC1

20
positions, forces
O 1.052 -0.495 3.378 0.113 -0.156 0.088
C 1.784 -1.529 2.753 0.020 0.048 0.246
N 1.595 -1.710 1.334 -0.547 0.705 -0.140
C 0.851 -0.888 0.703 -1.349 2.401 1.860
C 0.650 -1.038 -0.731 -0.203 0.324 0.108
C -0.105 -0.226 -1.490 -0.003 0.003 -0.009
C -0.869 0.950 -1.056 -0.032 0.062 0.015
C -2.173 1.248 -1.760 -0.013 0.008 -0.001
C -0.982 2.115 -2.014 0.002 -0.039 -0.021
H 0.156 -0.804 3.521 0.008 0.015 -0.021
H 1.578 -2.490 3.228 -0.005 0.014 -0.007
H 2.835 -1.294 2.912 -0.008 0.008 0.000
H 0.218 0.187 1.372 1.988 -3.364 -2.084
H 1.163 -1.873 -1.186 0.019 -0.018 0.037
H -0.170 -0.447 -2.552 0.003 -0.004 0.016
H -0.828 1.207 -0.009 -0.009 -0.015 -0.070
H -2.978 1.648 -1.162 0.018 -0.013 -0.008
H -2.477 0.564 -2.537 0.000 0.003 -0.007
H -0.971 3.106 -1.590 0.003 0.012 0.010
H -0.478 2.016 -2.963 -0.003 0.005 -0.012

C[Si](C)(C)/C=C/C=C/C=C/C1CC1

33
positions, forces
C 2.509 0.491 4.340 -0.011 -0.002 0.007
Si 2.824 0.636 2.503 -0.007 -0.038 0.054
C 3.893 2.137 2.186 -0.008 -0.006 -0.001
C 3.685 -0.901 1.882 -0.707 -0.243 3.416
C 1.200 0.834 1.621 0.004 0.018 0.002
C 0.732 -0.005 0.675 0.016 -0.033 -0.009
C -0.539 0.145 -0.002 0.001 -0.003 0.002
C -0.983 -0.703 -0.951 0.019 0.006 0.005
C -2.254 -0.563 -1.625 -0.021 0.022 0.007
C -2.691 -1.412 -2.569 0.015 -0.023 -0.016
C -3.960 -1.295 -3.315 -0.035 0.006 -0.013
C -4.743 -0.017 -3.348 0.015 -0.031 -0.023
C -4.007 -0.466 -4.579 0.000 0.000 0.024
H 1.922 -0.401 4.568 0.008 0.019 -0.007
H 1.959 1.356 4.713 0.000 -0.001 0.005
H 3.447 0.429 4.894 0.000 -0.002 -0.002
H 4.840 2.061 2.723 0.008 -0.001 0.003
H 4.114 2.246 1.124 0.003 0.001 -0.008
H 3.396 3.049 2.518 -0.005 0.007 0.003
H 4.627 -1.046 2.413 -0.031 0.002 0.067
H 3.894 -0.836 0.903 0.756 0.248 -3.609
H 3.075 -1.791 2.041 -0.008 0.010 0.072
H 0.561 1.680 1.874 -0.004 0.000 0.004
H 1.326 -0.867 0.379 -0.012 0.019 0.004
H -1.156 0.991 0.286 0.001 0.005 -0.003
H -0.358 -1.545 -1.235 -0.010 -0.006 0.000
H -2.873 0.278 -1.332 0.011 -0.011 0.000
H -2.061 -2.257 -2.832 -0.003 0.011 0.005
H -4.545 -2.206 -3.356 0.015 0.017 0.005
H -4.348 0.836 -2.818 0.007 0.013 0.007
H -5.819 -0.091 -3.347 -0.010 0.001 0.002
H -4.581 -0.842 -5.412 -0.003 -0.005 -0.008
H -3.107 0.070 -4.839 0.000 0.001 0.003